# Tautomeric equilibria (calculated, isolated molecules, 298.15 K, ±0.018 eV)

tautomer A,tautomer B,ΔH (A to B) (eV),ΔG (A to B) (eV)
[O-][N+](O)=Cc1cccs1,O=[N+]([O-])Cc1cccs1,-0.224,-0.245